Isomers (computed, isolated molecules, 298.15 K)

**C12H19NO2S (±3 kJ/mol)**

| isomer | ΔH relative to the lowest isomer listed (kJ/mol) |
| --- | --- |
| C(=N/[C@@H]1CCC[C@@H]2SOC[C@@H]21)/[C@@H]1CCOC1 | 187.8 |
| O/N=C\[C@@H]1C[C@@H]2CCO[C@@H]3CCSC[C@@]23C1 | 159.6 |
| CC(C)(C)c1cccc(NCS(C)(=O)=O)c1 | 27.3 |
| CC(C)CS(=O)(=O)NCCc1ccccc1 | 11.1 |
| Cc1cccc(S(=O)(=O)NCC(C)(C)C)c1 | 4.9 |
| CC(C)(C)CNS(=O)(=O)Cc1ccccc1 | 0.0 |

**C12H10N2O2 (±3 kJ/mol)**

| isomer | ΔH relative to the lowest isomer listed (kJ/mol) |
| --- | --- |
| CC#C/N=C/C=C/c1ccc([N+](=O)[O-])cc1 | 559.0 |
| N#Cc1ccc(/C=C/[C@@H]2C[C@H]2[N+](=O)[O-])cc1 | 450.6 |
| O=[N+]([O-])c1cnccc1Cc1ccccc1 | 333.7 |
| O=[N+]([O-])c1ccc(Cc2ccccc2)cn1 | 326.1 |
| O=[N+]([O-])c1cc(Cc2ccccc2)ccn1 | 324.0 |
| O/N=C/c1cccc(Oc2cccnc2)c1 | 261.5 |
| C#CCN[C@@H](C(=O)O)c1ccc(C#N)cc1 | 222.5 |
| Cc1cc(C(=O)Oc2ccccc2)cnn1 | 144.3 |
| CC(=O)Oc1cnc(-c2ccccc2)nc1 | 42.3 |
| N#CC[C@@H](Cc1ccc(C#N)cc1)C(=O)O | 29.9 |
| CC(=O)Oc1ccnc(-c2ccccc2)n1 | 15.0 |
| O=C(O)c1ccnc(Cc2ccccc2)n1 | 0.0 |

**C5H7NO4 (±0.8 kJ/mol)**

| isomer | ΔH relative to the lowest isomer listed (kJ/mol) |
| --- | --- |
| CC(=O)O/C=N/OC(C)=O | 5.1 |
| CC(=O)O/C=N\OC(C)=O | 0.0 |

**C8H12O2 (±1.9 kJ/mol)**

| isomer | ΔH relative to the lowest isomer listed (kJ/mol) |
| --- | --- |
| C=C[C@@H]1CC[C@H](OC)C1=O | 135.0 |
| O=C1[C@@H](O)CC[C@@H]1C1CC1 | 109.0 |
| COC[C@@H]1CC=CC(=O)C1 | 97.3 |
| C=C(C)[C@@H]1CC[C@@H](O)C1=O | 71.5 |
| C=C[C@@H]1C[C@@H](O)CCC1=O | 68.7 |
| O=C1C=CC[C@@H](CCO)C1 | 60.9 |
| C=C[C@@H]1CCC(=O)[C@H](O)C1 | 58.4 |
| CC[C@@H]1CC[C@H](C=O)C1=O | 31.5 |
| C[C@@H]1C[C@@H](C=O)CCC1=O | 18.8 |
| CC(=O)[C@@H]1CCCCC1=O | 0.4 |
| CC(=O)C[C@@H]1CCCC1=O | 0.4 |
| CC(=O)C1CCC(=O)CC1 | 0.0 |

**C5H11P (±0.7 kJ/mol)**

| isomer | ΔH relative to the lowest isomer listed (kJ/mol) |
| --- | --- |
| CC(C)/C=C\P | 2.7 |
| CC(C)/C=C/P | 0.0 |

**C15H25NO2 (±1.2 kJ/mol)**

| isomer | ΔH relative to the lowest isomer listed (kJ/mol) |
| --- | --- |
| C=C[C@@H]1CCC[C@@H](C[C@H]2CCN[C@H]2C(=O)OC)C1 | 10.9 |
| C=C[C@@H]1CCC[C@@H](C[C@@H]2CCN[C@@H]2C(=O)OC)C1 | 7.3 |
| C=C[C@@H]1CCC[C@@H](C[C@H]2CCN[C@@H]2C(=O)OC)C1 | 0.1 |
| C=C[C@@H]1CCC[C@H](C[C@@H]2CCN[C@@H]2C(=O)OC)C1 | 0.0 |